Isomers, calculated (gas phase, 298.15 K)

C6H10N2O3 (±0.9 kJ/mol):

isomer,relative enthalpy (kJ/mol)
CC(=O)N[C@@H]1COC(=O)[C@H]1N,11
CC(=O)N[C@@H]1COC(=O)[C@@H]1N,0

C12H15NO (±1 kJ/mol):

isomer,relative enthalpy (kJ/mol)
CC(=O)NC/C=C/Cc1ccccc1,0
CC(=O)NC/C=C\Cc1ccccc1,1

C13H16S2 (±1 kJ/mol):

isomer,relative enthalpy (kJ/mol)
C=C[C@@H](S/C=C/C1CCC1)c1cccs1,0
C=C[C@@H](S/C=C\C1CCC1)c1cccs1,0

C16H18O (±3 kJ/mol):

isomer,relative enthalpy (kJ/mol)
OCCc1cccc(CCc2ccccc2)c1,0
COCCc1cccc(Cc2ccccc2)c1,55
OCc1cccc(CCCc2ccccc2)c1,12
COCCc1cccc(-c2ccc(C)cc2)c1,37
Cc1ccc(Cc2cccc(CCO)c2)cc1,2
OCCCc1cccc(Cc2ccccc2)c1,14
COCc1cccc(CCc2ccccc2)c1,52
CC(C)(C)/C=C/c1cccc(-c2ccco2)c1,83
CC(C)(C)c1cccc(/C=C/c2ccco2)c1,83
COc1cccc(CCCc2ccccc2)c1,41
Cc1ccc([C@@H](CCO)c2ccccc2)cc1,13
COC[C@@H](c1ccccc1)c1ccc(C)cc1,56

C10H14N2O3S (±3 kJ/mol):

isomer,relative enthalpy (kJ/mol)
C#COC(=O)[C@@]1(NC)SCC[C@@H]1NC(C)=O,138
CN(C)CNS(=O)(=O)c1cccc(C=O)c1,51
CS(=O)(=O)COC(=N)Cc1ccc(N)cc1,0

C8H14O3S2 (±2 kJ/mol):

isomer,relative enthalpy (kJ/mol)
CS[C@@H]1CCC(=O)[C@@H](S(C)(=O)=O)C1,0
C=C[C@@H](CCO)S/C=C/S(C)(=O)=O,154
C=C[C@@]1(S(C)(=O)=O)OCC[C@@H](C)S1,98